# Conformers of C[C@H]1CC[C@H](S)[C@@H]1CO, computed (gas phase, atoms numbered as in the SMILES, hydrogens last, ±0.1 kcal/mol)

| conformer | shape | energy above the lowest (kcal/mol) |
| --- | --- | --- |
| 1 | C4-C5-S6-H19 174°; C5-C7-C8-O9 -60°; C7-C8-O9-H23 75° | 0.00 |
| 2 | C4-C5-S6-H19 169°; C5-C7-C8-O9 -70°; C7-C8-O9-H23 68° | 0.21 |
| 3 | C4-C5-S6-H19 67°; C5-C7-C8-O9 54°; C7-C8-O9-H23 -75° | 0.52 |
| 4 | C4-C5-S6-H19 -67°; C5-C7-C8-O9 54°; C7-C8-O9-H23 -78° | 0.55 |
| 5 | C4-C5-S6-H19 -51°; C5-C7-C8-O9 -78°; C7-C8-O9-H23 62° | 0.82 |